Distorted molecules: calculated positions (Å) and forces (eV/Å, ±0.009); atoms in the order of the SMILES, hydrogens last

COC(=O)c1ccc(CC#N)o1

Energy above the relaxed shape: 3.745 eV

{"atoms": ["C", "O", "C", "O", "C", "C", "C", "C", "C", "C", "N", "O", "H", "H", "H", "H", "H", "H", "H"],
 "positions": [[-0.349, -0.986, -3.993], [-0.782, -0.558, -2.675], [0.356, -0.636, -1.629], [1.577, -0.938, -2.006], [-0.054, -0.182, -0.345], [-1.18, 0.525, 0.211], [-0.958, 0.662, 1.505], [0.374, 0.365, 1.612], [1.314, 0.497, 2.859], [0.465, 0.932, 4.072], [-0.109, 1.403, 4.978], [0.863, 0.026, 0.609], [-1.298, -1.024, -4.48], [0.454, -0.423, -4.291], [-0.134, -1.982, -3.771], [-2.161, 0.386, -0.413], [-1.66, 1.161, 2.306], [2.019, 1.245, 2.744], [1.709, -0.505, 3.135]],
 "forces": [[-2.315, -0.998, 3.052], [2.7, 0.526, 3.62], [3.331, -0.478, -5.383], [-6.096, 1.154, 2.015], [-2.17, 2.728, -0.169], [-3.242, -4.354, -6.821], [-1.753, 2.9, 4.994], [-2.315, 4.059, 11.612], [-3.92, -1.753, 1.26], [0.312, 0.501, -0.263], [0.719, -0.848, -1.264], [6.734, -5.189, -8.464], [-0.126, 0.674, -1.156], [1.537, 1.245, -1.33], [1.192, -1.78, -0.648], [1.805, 1.021, 1.559], [1.741, -1.337, -1.733], [1.695, 1.133, -0.44], [0.173, 0.794, -0.444]]}

O=[N+]([O-])c1ccc([SiH2]CC(F)F)cc1

Energy above the relaxed shape: 3.501 eV

{"atoms": ["O", "N", "O", "C", "C", "C", "C", "Si", "C", "C", "F", "F", "C", "C", "H", "H", "H", "H", "H", "H", "H", "H", "H"],
 "positions": [[-4.378, -1.365, 0.901], [-3.538, -1.03, 1.58], [-3.683, -0.741, 2.831], [-2.175, -0.992, 1.063], [-1.977, -1.121, -0.366], [-0.73, -1.011, -0.724], [0.317, -0.631, 0.13], [2.225, -0.397, -0.542], [2.392, 1.487, -0.95], [1.235, 2.081, -1.643], [1.62, 3.223, -1.901], [0.937, 1.428, -2.661], [0.198, -0.537, 1.58], [-1.118, -0.576, 1.961], [-2.861, -1.286, -0.872], [-0.448, -1.021, -1.848], [3.171, -1.002, 0.47], [2.262, -1.236, -1.789], [3.355, 1.487, -1.557], [2.696, 1.799, 0.172], [0.414, 2.13, -1.111], [1.03, -0.285, 2.231], [-1.269, -0.425, 3.003]],
 "forces": [[-5.559, -2.026, -4.627], [4.978, 2.135, 7.042], [0.355, -0.382, -2.42], [1.937, 1.597, -0.092], [-2.9, -0.172, 5.853], [4.942, 1.357, -4.114], [3.597, -0.531, 1.471], [-2.483, -0.488, -0.438], [3.582, -3.617, 3.579], [3.219, -2.659, 4.342], [1.473, 7.775, -2.755], [-1.169, -3.236, -5.908], [-0.915, 0.351, -4.073], [-1.423, -1.425, 0.125], [-1.204, -0.484, -1.661], [-0.568, -0.194, 1.926], [-0.319, 0.605, -0.334], [0.196, 0.282, 0.361], [-1.293, 0.635, 0.524], [-1.023, 0.334, -2.679], [-4.192, 0.209, 3.444], [-0.255, -0.085, -0.097], [-0.977, 0.021, 0.53]]}

CC(=O)NCOP(=O)(O)O

Energy above the relaxed shape: 0.284 eV

{"atoms": ["C", "C", "O", "N", "C", "O", "P", "O", "O", "O", "H", "H", "H", "H", "H", "H", "H", "H"],
 "positions": [[-0.927, -2.158, -1.142], [-0.254, -1.417, 0.002], [-0.775, -1.233, 1.073], [0.978, -0.901, -0.27], [1.554, 0.084, 0.537], [1.175, 1.463, 0.164], [-0.364, 1.794, 0.112], [-1.058, 1.293, -1.039], [-0.928, 1.484, 1.54], [-0.292, 3.389, 0.081], [-1.571, -2.979, -0.697], [-1.559, -1.457, -1.67], [-0.203, -2.609, -1.864], [1.256, -0.934, -1.271], [1.313, -0.079, 1.569], [2.665, 0.032, 0.408], [-1.058, 0.536, 1.577], [0.113, 3.734, 0.897]],
 "forces": [[0.129, -1.55, 0.608], [0.069, -0.193, -1.441], [-0.805, 0.072, 1.16], [0.098, -0.63, -2.093], [1.837, 1.118, -0.427], [0.861, -1.529, 0.463], [0.422, 2.749, 0.037], [-0.754, -0.956, -0.804], [0.047, 0.361, -0.082], [0.141, -0.472, 0.874], [0.78, 1.043, -0.607], [-0.135, 0.238, -0.051], [-0.529, 0.402, 0.647], [-0.233, 0.134, 1.35], [-0.282, -0.087, 0.405], [-1.056, 0.38, 0.134], [-0.313, -0.943, 0.433], [-0.279, -0.136, -0.609]]}